Torsional energies of O=[N+]([O-])/C=C/F, computed (gas phase, the rest relaxed at each angle, atoms numbered as in the SMILES, hydrogens last, from a machine-learned potential, ±0.4 kJ/mol)

| O1-N2-C4-C5 angle (degrees) | energy (kJ/mol) |
| --- | --- |
| 0 | 0.0 |
| 30 | 4.5 |
| 60 | 16.4 |
| 90 | 25.3 |
| 120 | 16.3 |
| 150 | 4.3 |
| 180 | 0.0 |
| 210 | 4.3 |
| 240 | 16.3 |
| 270 | 25.3 |
| 300 | 16.4 |
| 330 | 4.5 |